**Computed reaction enthalpies from bond strengths (isolated molecules, 298.15 K, bond dissociation enthalpies in kJ/mol, from a machine-learned potential, ±2 kJ/mol)**

O=C(CF)CC(F)(F)F + O → OCF + O=CCC(F)(F)F; broken C-C in O=C(CF)CC(F)(F)F 348.1, O-H in O 496.4; formed C-O in OCF 431.5, C-H in O=CCC(F)(F)F 376.5; ΔH 844.5 - 808.0 = 36.5 kJ/mol